Conformers (computed, gas phase, atoms numbered as in the SMILES, hydrogens last, from a machine-learned potential, ±0.1 kcal/mol):

c1n[nH]cc1O[C@@H]1CCC[C@@H]2CNCN[C@H]21

| conformer | shape | energy above the lowest (kcal/mol) |
| --- | --- | --- |
| 1 | C4-C5-O6-C7 91°; C5-O6-C7-C8 69°; O6 on C7 equatorial; C12 on C11 equatorial; N15 on C16 equatorial; C10 on C11 equatorial; C7 on C16 equatorial | 0.00 |
| 2 | C4-C5-O6-C7 88°; C5-O6-C7-C8 68°; O6 on C7 equatorial; C12 on C11 equatorial; N15 on C16 equatorial; C10 on C11 equatorial; C7 on C16 equatorial | 0.29 |
| 3 | C4-C5-O6-C7 -178°; C5-O6-C7-C8 -81°; O6 on C7 equatorial; C12 on C11 equatorial; N15 on C16 equatorial; C10 on C11 equatorial; C7 on C16 equatorial | 0.66 |
| 4 | C4-C5-O6-C7 -131°; C5-O6-C7-C8 -147°; O6 on C7 equatorial; C12 on C11 equatorial; N15 on C16 equatorial; C10 on C11 equatorial; C7 on C16 equatorial | 0.79 |
| 5 | C4-C5-O6-C7 -179°; C5-O6-C7-C8 -81°; O6 on C7 equatorial; C12 on C11 equatorial; N15 on C16 equatorial; C10 on C11 equatorial; C7 on C16 equatorial | 0.90 |

c1n[nH]cc1O[C@@H]1CCC[C@H]2CNCN[C@H]21

| conformer | shape | energy above the lowest (kcal/mol) |
| --- | --- | --- |
| 1 | C4-C5-O6-C7 156°; C5-O6-C7-C8 -67°; O6 on C7 axial; C12 on C11 equatorial; N15 on C16 axial; C10 on C11 axial; C7 on C16 equatorial | 0.00 |
| 2 | C4-C5-O6-C7 -6°; C5-O6-C7-C8 -163° | 3.04 |
| 3 | C4-C5-O6-C7 -2°; C5-O6-C7-C8 -78° | 4.63 |
| 4 | C4-C5-O6-C7 173°; C5-O6-C7-C8 -75° | 4.82 |

c1n[nH]cc1O[C@@H]1CNC[C@@H]2NCCC[C@@H]21

| conformer | shape | energy above the lowest (kcal/mol) |
| --- | --- | --- |
| 1 | C4-C5-O6-C7 12°; C5-O6-C7-C8 -167°; O6 on C7 equatorial; N12 on C11 equatorial; C15 on C16 axial; C10 on C11 axial; C7 on C16 equatorial | 0.00 |
| 2 | C4-C5-O6-C7 -3°; C5-O6-C7-C8 -79°; O6 on C7 equatorial; N12 on C11 equatorial; C15 on C16 axial; C10 on C11 axial; C7 on C16 equatorial | 0.04 |
| 3 | C4-C5-O6-C7 -165°; C5-O6-C7-C8 -168°; O6 on C7 equatorial; N12 on C11 equatorial; C15 on C16 axial; C10 on C11 axial; C7 on C16 equatorial | 0.06 |
| 4 | C4-C5-O6-C7 177°; C5-O6-C7-C8 -77°; O6 on C7 equatorial; N12 on C11 equatorial; C15 on C16 axial; C10 on C11 axial; C7 on C16 equatorial | 0.34 |

c1n[nH]cc1O[C@@H]1CNC[C@@H]2NCCC[C@H]21

| conformer | shape | energy above the lowest (kcal/mol) |
| --- | --- | --- |
| 1 | C4-C5-O6-C7 1°; C5-O6-C7-C8 -77° | 0.00 |
| 2 | C4-C5-O6-C7 -178°; C5-O6-C7-C8 -77° | 0.28 |
| 3 | C4-C5-O6-C7 0°; C5-O6-C7-C8 -75° | 0.66 |
| 4 | C4-C5-O6-C7 119°; C5-O6-C7-C8 -75° | 0.83 |
| 5 | C4-C5-O6-C7 178°; C5-O6-C7-C8 -78° | 1.62 |

c1n[nH]cc1O[C@@H]1CNC[C@H]2NCCC[C@H]21

| conformer | shape | energy above the lowest (kcal/mol) |
| --- | --- | --- |
| 1 | C4-C5-O6-C7 3°; C5-O6-C7-C8 -81°; O6 on C7 equatorial; N12 on C11 axial; C15 on C16 equatorial; C10 on C11 equatorial; C7 on C16 axial | 0.00 |
| 2 | C4-C5-O6-C7 -100°; C5-O6-C7-C8 62°; O6 on C7 equatorial; N12 on C11 axial; C15 on C16 equatorial; C10 on C11 equatorial; C7 on C16 axial | 1.82 |
| 3 | C4-C5-O6-C7 -1°; C5-O6-C7-C8 -81° | 3.50 |
| 4 | C4-C5-O6-C7 175°; C5-O6-C7-C8 -78° | 3.71 |

c1n[nH]cc1S[C@@H]1CCCC[C@@H]2OCC[C@@H]21

| conformer | shape | energy above the lowest (kcal/mol) |
| --- | --- | --- |
| 1 | C4-C5-S6-C7 -109°; C5-S6-C7-C8 -179° | 0.00 |
| 2 | C4-C5-S6-C7 83°; C5-S6-C7-C8 -178° | 0.06 |
| 3 | C4-C5-S6-C7 102°; C5-S6-C7-C8 -69° | 0.16 |
| 4 | C4-C5-S6-C7 -86°; C5-S6-C7-C8 -67° | 0.41 |
| 5 | C4-C5-S6-C7 111°; C5-S6-C7-C8 65° | 2.40 |